One bond to hydrogen stretched or pressed: calculated positions (Å) and forces (eV/Å, ±0.009); atoms in the order of the SMILES, hydrogens last

molecule                   bond     relaxed length (Å)  length (Å)  force on H, away from its neighbour (eV/Å)  energy above the relaxed shape (eV)
C#CC/C(CC(F)(F)F)=N\O      C1–H12   1.06                1.17        -3.18                                       0.19
CC(=O)CC[C@@H](N)C1CC1     C1–H13   1.09                1.21        -2.65                                       0.16
CCCOC(=O)CP(=O)(OC)OC      C1–H14   1.08                0.96        6.47                                        0.37
CC(=O)O/N=C\C=C\Cc1ccccc1  C7–H20   1.08                1.29        -4.25                                       0.56
C/N=C(/CNC(C)=O)COC        C11–H25  1.09                1.00        3.62                                        0.14
C=CCc1cc(CC(=O)O)no1       C3–H16   1.08                1.42        -4.37                                       0.97

C#CC/C(CC(F)(F)F)=N\O:

atom  x (Å)  y (Å)  z (Å)  Fx (eV/Å)  Fy (eV/Å)  Fz (eV/Å)
C1    1.04   1.69   2.27   2.24       1.96       1.43
C2    0.21   0.98   1.75   -0.08      -0.06      -0.05
C3    -0.78  0.11   1.12   0.00       -0.01      -0.02
C4    -0.18  -0.74  0.03   0.00       0.01       0.01
C5    0.85   -0.19  -0.91  0.01       -0.01      -0.01
C6    0.27   0.77   -1.92  -0.01      0.01       0.02
F7    -0.65  0.19   -2.69  -0.01      -0.01      -0.01
F8    -0.32  1.82   -1.33  0.01       0.00       -0.01
F9    1.22   1.25   -2.73  0.01       0.00       0.00
N10   -0.49  -1.97  -0.18  0.00       -0.01      0.00
O11   -1.47  -2.42  0.71   0.00       0.03       0.00
H12   1.83   2.39   2.77   -2.16      -1.89      -1.38
H13   -1.57  0.72   0.69   0.01       0.00       0.00
H14   -1.23  -0.54  1.86   0.00       0.00       0.01
H15   1.31   -1.01  -1.47  0.00       0.01       0.01
H16   1.62   0.35   -0.36  -0.01      0.00       0.00
H17   -1.57  -3.34  0.44   0.00       -0.03      -0.01

CC(=O)CC[C@@H](N)C1CC1:

atom  x (Å)  y (Å)  z (Å)  Fx (eV/Å)  Fy (eV/Å)  Fz (eV/Å)
C1    3.11   2.02   -0.34  0.18       1.38       -1.92
C2    2.11   0.91   -0.56  -0.05      0.03       -0.11
O3    2.37   -0.24  -0.27  0.03       0.02       0.01
C4    0.78   1.31   -1.16  0.01       -0.01      0.00
C5    -0.26  0.20   -1.13  0.02       0.01       0.02
C6    -0.78  -0.08  0.28   -0.02      0.01       -0.02
N7    -1.42  1.12   0.80   -0.03      0.00       0.01
C8    -1.66  -1.30  0.28   -0.02      -0.01      0.01
C9    -1.81  -2.09  1.55   -0.02      -0.02      0.00
C10   -1.03  -2.66  0.40   0.00       0.01       0.00
H11   4.08   1.61   -0.09  0.01       0.04       -0.08
H12   2.75   2.65   0.48   0.00       0.06       -0.08
H13   3.18   2.72   -1.32  -0.18      -1.54      2.15
H14   0.42   2.19   -0.63  0.00       0.01       0.00
H15   0.99   1.63   -2.19  0.00       -0.01      -0.01
H16   -1.10  0.48   -1.76  0.00       0.00       0.00
H17   0.17   -0.71  -1.53  -0.01      0.00       -0.01
H18   0.08   -0.29  0.92   0.01       0.00       0.01
H19   -2.25  1.33   0.26   0.02       -0.01      0.01
H20   -1.75  0.94   1.75   0.01       0.01       -0.02
H21   -2.55  -1.23  -0.34  0.01       0.00       0.00
H22   -2.77  -2.52  1.79   0.02       0.01       0.00
H23   -1.24  -1.75  2.41   0.00       0.00       0.00
H24   0.04   -2.69  0.48   -0.01      0.00       0.00
H25   -1.47  -3.48  -0.15  0.01       0.00       0.00

CCCOC(=O)CP(=O)(OC)OC:

atom  x (Å)  y (Å)  z (Å)  Fx (eV/Å)  Fy (eV/Å)  Fz (eV/Å)
C1    3.11   0.28   -0.47  4.09       0.33       -4.63
C2    2.44   -0.03  -1.80  0.05       0.01       -0.07
C3    1.93   -1.45  -1.89  0.00       -0.01      -0.02
O4    1.00   -1.74  -0.82  0.01       0.01       0.01
C5    -0.24  -1.29  -1.00  -0.02      0.02       -0.04
O6    -0.65  -0.76  -2.00  0.03       -0.02      0.04
C7    -1.08  -1.50  0.24   0.03       -0.02      0.04
P8    -1.24  0.07   1.11   0.00       0.01       0.01
O9    0.02   0.78   1.29   0.01       0.00       -0.01
O10   -2.36  0.90   0.36   -0.01      0.01       -0.01
C11   -2.00  1.89   -0.61  0.03       -0.02      -0.02
O12   -1.99  -0.42  2.40   0.00       -0.01      0.00
C13   -2.27  0.55   3.43   0.02       0.00       0.01
H14   2.48   0.23   0.25   -4.28      -0.33      4.84
H15   3.54   1.28   -0.48  0.06       -0.01      -0.06
H16   3.92   -0.42  -0.27  0.06       0.00       -0.07
H17   1.62   0.66   -1.98  0.01       -0.01      0.01
H18   3.15   0.11   -2.63  -0.02      0.00       -0.01
H19   2.73   -2.17  -1.75  0.00       0.01       0.00
H20   1.43   -1.63  -2.84  0.01       0.00       0.01
H21   -0.60  -2.21  0.91   -0.01      0.01       -0.01
H22   -2.07  -1.85  -0.04  -0.02      -0.01      -0.01
H23   -1.82  1.41   -1.57  -0.01      0.01       0.02
H24   -1.10  2.42   -0.29  0.00       0.00       0.00
H25   -2.84  2.57   -0.68  -0.02      0.02       0.00
H26   -3.01  1.26   3.07   -0.01      0.01       0.00
H27   -2.66  0.00   4.27   0.00       0.00       0.00
H28   -1.35  1.07   3.71   -0.01      0.00       0.00

CC(=O)O/N=C\C=C\Cc1ccccc1:

atom  x (Å)  y (Å)  z (Å)  Fx (eV/Å)  Fy (eV/Å)  Fz (eV/Å)
C1    -2.23  -4.83  -2.26  -0.01      -0.01      -0.01
C2    -2.57  -3.38  -2.45  0.01       -0.04      -0.02
O3    -3.27  -2.94  -3.32  0.01       0.01       0.01
O4    -2.04  -2.47  -1.57  0.00       -0.04      0.00
N5    -1.24  -3.06  -0.56  -0.03      -0.04      -0.05
C6    -0.78  -2.15  0.22   -0.14      0.14       -0.18
C7    -0.99  -0.72  0.15   -2.14      1.38       -2.76
C8    -0.43  0.10   1.06   -0.16      0.11       -0.18
C9    -0.58  1.58   1.06   0.01       0.05       0.03
C10   0.76   2.27   0.98   0.03       0.01       0.00
C11   1.49   2.26   -0.21  -0.02      0.00       -0.01
C12   2.74   2.87   -0.28  0.00       0.02       0.01
C13   3.27   3.50   0.84   0.03       0.01       -0.02
C14   2.56   3.51   2.03   0.04       0.01       0.01
C15   1.31   2.90   2.10   -0.06      -0.01      0.01
H16   -1.15  -4.97  -2.29  -0.01      0.00       0.00
H17   -2.72  -5.39  -3.05  0.01       0.01       0.01
H18   -2.57  -5.17  -1.28  0.00       0.00       0.00
H19   -0.16  -2.55  1.01   0.02       0.02       0.02
H20   -1.73  -0.25  -0.80  2.44       -1.52      3.13
H21   0.19   -0.33  1.84   0.00       -0.03      -0.01
H22   -1.21  1.89   0.22   0.01       -0.03      0.01
H23   -1.09  1.90   1.97   0.01       -0.01      0.00
H24   1.08   1.77   -1.08  0.00       -0.01      0.00
H25   3.29   2.86   -1.21  0.00       0.00       0.01
H26   4.24   3.98   0.79   -0.02      -0.01      0.00
H27   2.97   4.00   2.91   -0.01      -0.01      0.00
H28   0.75   2.92   3.03   0.01       0.01       -0.01

C/N=C(/CNC(C)=O)COC:

atom  x (Å)  y (Å)  z (Å)  Fx (eV/Å)  Fy (eV/Å)  Fz (eV/Å)
C1    -1.99  -0.54  1.88   0.00       0.02       -0.01
N2    -0.82  -0.62  1.01   0.00       0.00       0.00
C3    -0.83  -0.03  -0.12  -0.01      -0.01      0.01
C4    0.38   -0.14  -1.00  -0.03      0.00       -0.03
N5    1.38   -0.98  -0.40  0.04       -0.03      0.05
C6    2.55   -1.23  -1.03  -0.04      0.02       -0.02
C7    3.52   -2.12  -0.29  -0.01      -0.01      0.03
O8    2.81   -0.76  -2.13  0.00       0.00       0.01
C9    -1.97  0.80   -0.68  0.03       0.03       -0.01
O10   -2.38  1.84   0.18   -0.10      -0.08      0.03
C11   -1.36  2.80   0.38   -0.97      -1.24      3.02
H12   -1.83  0.25   2.61   0.00       0.00       0.00
H13   -2.07  -1.48  2.42   0.00       -0.02      0.01
H14   -2.92  -0.33  1.36   -0.01      0.00       -0.01
H15   0.78   0.86   -1.19  0.01       0.00       0.00
H16   0.09   -0.53  -1.98  0.01       0.01       0.01
H17   1.16   -1.35  0.51   0.00       0.01       -0.03
H18   4.44   -1.57  -0.13  0.01       0.01       0.00
H19   3.74   -2.98  -0.91  0.00       -0.01      -0.01
H20   3.13   -2.46  0.67   0.00       0.01       -0.02
H21   -2.84  0.17   -0.85  -0.01      -0.01      -0.01
H22   -1.66  1.21   -1.65  0.00       -0.02      0.00
H23   -0.50  2.36   0.90   -0.03      -0.01      0.07
H24   -1.79  3.59   0.99   0.00       -0.04      0.06
H25   -1.05  3.18   -0.49  1.10       1.38       -3.16

C=CCc1cc(CC(=O)O)no1:

atom  x (Å)  y (Å)  z (Å)  Fx (eV/Å)  Fy (eV/Å)  Fz (eV/Å)
C1    -0.53  -1.96  3.17   -0.05      0.05       0.04
C2    0.19   -0.90  2.82   0.09       -0.41      -0.13
C3    1.37   -0.96  1.90   0.66       -3.20      -0.87
C4    1.15   -0.19  0.64   0.18       -0.38      0.11
C5    0.03   0.27   0.03   -0.12      0.02       -0.02
C6    0.54   0.88   -1.15  -0.03      0.03       -0.01
C7    -0.19  1.61   -2.23  -0.01      0.01       -0.01
C8    -1.37  0.85   -2.78  0.00       0.01       0.00
O9    -1.89  -0.12  -2.30  0.00       -0.01      0.01
O10   -1.83  1.43   -3.91  0.02       0.01       0.00
N11   1.84   0.79   -1.23  0.00       -0.02      0.04
O12   2.24   0.11   -0.08  0.03       0.01       -0.01
H13   -0.28  -2.95  2.81   0.02       0.01       -0.01
H14   -1.37  -1.87  3.83   -0.01      0.01       0.01
H15   -0.09  0.08   3.19   0.05       0.03       -0.02
H16   1.68   -2.31  1.59   -0.92      4.16       0.97
H17   2.26   -0.54  2.40   0.07       -0.31      -0.09
H18   -0.99  0.16   0.33   0.03       0.00       -0.01
H19   0.49   1.84   -3.04  0.00       0.00       0.00
H20   -0.58  2.56   -1.86  0.00       -0.01      0.00
H21   -2.59  0.91   -4.19  -0.01      -0.01      -0.01